Relaxed molecules, calculated positions (bohr). Atoms in no particular order

18
C8H8O2
O 3.227 0.101 1.091
H -6.530 -4.206 -3.897
C 1.322 1.836 1.209
H -0.111 -2.430 -1.063
C -1.093 1.178 0.145
C -1.623 -1.049 -0.969
H -2.536 2.622 0.287
H 6.954 0.016 2.263
H -5.541 -0.256 -1.909
C -4.063 -1.662 -2.023
C -4.667 -3.857 -3.146
H 6.025 4.791 3.977
C 5.283 1.166 2.204
H -1.487 -5.517 -2.818
C 2.162 3.973 2.384
O -3.131 -5.878 -3.499
C 4.746 3.529 3.029
H 1.061 5.644 2.736

Bonds of each atom but hydrogen, with their lengths:
O1: C3 2.579, C13 2.569
C3: O1 2.579, C5 2.720, C15 2.579
C5: C3 2.720, C6 2.546, H7 2.046
C6: H4 2.050, C5 2.546, C10 2.728
C10: C6 2.728, H9 2.043, C11 2.538
C11: H2 2.039, C10 2.538, O16 2.563
C13: O1 2.569, H8 2.029, C17 2.560
C15: C3 2.579, C17 2.700, H18 2.032
O16: C11 2.563, H14 1.816
C17: H12 2.032, C13 2.560, C15 2.700

Double bonds: C5=C6, C10=C11
Aromatic bonds: O1:C3, O1:C13, C3:C15, C13:C17, C15:C17

SMILES: O/C=C\C=C\c1ccco1

Atoms in the order of the SMILES: O16, C11, C10, C6, C5, C3, C15, C17, C13, O1


9
CH3FN2O2
H 3.146 0.720 0.937
N -0.418 -0.404 1.011
F -0.829 -3.063 0.126
H -2.902 -1.481 -2.293
N 1.901 -0.264 2.000
O -2.445 0.202 -2.836
C -0.723 1.079 -1.259
H 1.860 0.199 3.839
O 0.410 3.013 -1.522

Bonds of each atom but hydrogen, with their lengths:
N2: F3 2.832, N5 2.525, C7 2.729
F3: N2 2.832
N5: H1 1.910, N2 2.525, H8 1.897
O6: H4 1.827, C7 2.494
C7: N2 2.729, O6 2.494, O9 2.257
O9: C7 2.257

Double bond: C7=O9

SMILES: NN(F)C(=O)O

Atoms in the order of the SMILES: N5, N2, F3, C7, O9, O6


18
C8H8ClN
C -2.001 1.346 0.701
H -4.672 4.025 -0.795
H -2.199 1.985 2.629
C -3.376 2.501 -1.209
C -0.327 -0.617 0.157
N 2.270 -0.031 3.919
H 5.565 1.196 5.444
H 1.261 -2.899 -2.792
C 1.135 -1.891 2.241
H 5.820 -1.571 3.273
H 2.547 -3.170 1.427
C -1.416 -0.256 -4.275
H -0.158 -3.022 3.385
C -0.045 -1.392 -2.338
Cl -4.785 3.125 -6.076
H -1.197 -0.857 -6.212
C 4.644 -0.156 4.213
C -3.073 1.685 -3.685

Bonds of each atom but hydrogen, with their lengths:
C1: H3 2.041, C4 2.622, C5 2.637
C4: C1 2.622, H2 2.043, C18 2.625
C5: C1 2.637, C9 2.847, C14 2.628
N6: C9 2.750, C17 2.395
C9: C5 2.847, N6 2.750, H11 2.072, H13 2.064
C12: C14 2.631, H16 2.040, C18 2.619
C14: C5 2.628, H8 2.045, C12 2.631
Cl15: C18 3.274
C17: N6 2.395, H7 2.047, H10 2.066
C18: C4 2.625, C12 2.619, Cl15 3.274

Double bond: N6=C17
Aromatic bonds: C1:C4, C1:C5, C4:C18, C5:C14, C12:C14, C12:C18

SMILES: C=NCc1ccc(Cl)cc1

Atoms in the order of the SMILES: C17, N6, C9, C5, C14, C12, C18, Cl15, C4, C1


24
C6H13NO3S
H -2.350 1.383 2.292
H 1.515 1.843 -6.475
C -2.657 -6.408 1.390
O -0.431 -3.534 -1.947
H 0.240 3.804 5.569
C -0.491 0.952 3.097
C 1.949 1.040 -1.086
H -0.091 4.808 -6.470
C 1.069 -0.534 1.157
H -0.796 -0.259 4.727
H 2.838 4.508 -4.830
H 0.557 4.604 2.617
H 3.251 2.515 -0.473
S -0.629 2.701 -2.606
O -1.357 -4.152 2.138
H 2.761 -1.204 2.137
H 2.840 -0.163 -2.497
O -0.985 5.090 -1.150
H -3.411 -7.203 3.119
H -4.168 -5.951 0.077
N 0.893 3.200 3.881
C 1.111 3.543 -5.390
C -0.306 -2.865 0.227
H -1.355 -7.715 0.491

Bonds of each atom but hydrogen, with their lengths:
C3: O15 2.709, H19 2.047, H20 2.053, H24 2.052
O4: C23 2.278
C6: H1 2.071, C9 2.899, H10 2.053, N21 2.754
C7: C9 2.878, H13 2.061, S14 3.423, H17 2.057
C9: C6 2.899, C7 2.878, H16 2.067, C23 2.862
S14: C7 3.423, O18 2.820, C22 3.389
O15: C3 2.709, C23 2.532
O18: S14 2.820
N21: H5 1.908, C6 2.754, H12 1.919
C22: H2 2.057, H8 2.052, H11 2.056, S14 3.389
C23: O4 2.278, C9 2.862, O15 2.532

Double bonds: O4=C23, S14=O18

SMILES: COC(=O)[C@H](CN)C[S@](C)=O

Atoms in the order of the SMILES: C3, O15, C23, O4, C9, C6, N21, C7, S14, C22, O18


19
C5H9ClN2O2
H -1.202 5.175 0.049
N -1.021 -4.261 3.733
Cl -2.278 -7.938 6.638
H 1.551 6.104 -1.580
H 1.802 4.101 1.096
C -2.707 -5.911 4.169
C -0.109 -0.972 0.986
H -1.480 -0.993 -2.778
C 0.660 4.549 -0.569
O -1.813 -2.840 1.617
C -1.155 0.419 -1.308
O 1.814 -0.567 2.082
H 4.081 0.880 -1.862
H 3.677 3.151 -4.292
H -4.424 -6.143 3.085
H -3.008 1.154 -0.776
H 2.448 0.080 -4.684
C 2.782 1.579 -3.313
N 0.377 2.430 -2.295

Bonds of each atom but hydrogen, with their lengths:
N2: C6 2.399, O10 2.669
Cl3: C6 3.223
C6: N2 2.399, Cl3 3.223, H15 2.044
C7: O10 2.606, C11 2.879, O12 2.250
C9: H1 2.059, H4 2.058, H5 2.068, N19 2.748
O10: N2 2.669, C7 2.606
C11: C7 2.879, H8 2.064, H16 2.063, N19 2.714
O12: C7 2.250
C18: H13 2.069, H14 2.057, H17 2.059, N19 2.747
N19: C9 2.748, C11 2.714, C18 2.747

Double bonds: N2=C6, C7=O12

SMILES: CN(C)CC(=O)O/N=C/Cl

Atoms in the order of the SMILES: C9, N19, C18, C11, C7, O12, O10, N2, C6, Cl3


24
C9H11NO2S
C 2.732 4.188 0.248
C 3.512 3.900 -2.248
C 2.058 -0.318 0.575
H -4.495 -2.366 4.709
H -1.989 0.894 -2.176
H -4.425 1.735 0.036
H 1.547 -4.299 1.052
H 2.689 6.044 1.100
H 2.857 -2.454 -2.769
H 2.097 -2.647 3.916
H 4.186 1.270 -5.260
C 3.576 1.505 -3.325
O -6.209 -3.153 0.935
C -1.629 -2.445 2.614
C -3.831 0.409 -1.415
C 2.849 -0.595 -1.918
S -3.745 -2.656 -0.091
H -5.243 0.299 -2.907
H 4.072 5.531 -3.340
C 2.009 2.090 1.650
C 1.157 -2.561 2.086
N -2.562 -2.341 4.809
O -2.608 -4.349 -1.878
H 1.392 2.314 3.588

Bonds of each atom but hydrogen, with their lengths:
C1: C2 2.631, H8 2.043, C20 2.625
C2: C1 2.631, C12 2.627, H19 2.041
C3: C16 2.630, C20 2.638, C21 2.851
C12: C2 2.627, H11 2.042, C16 2.630
O13: S17 2.715
C14: S17 3.441, C21 2.838, N22 2.387
C15: H5 2.051, H6 2.053, S17 3.340, H18 2.057
C16: C3 2.630, H9 2.045, C12 2.630
S17: O13 2.715, C14 3.441, C15 3.340, O23 2.712
C20: C1 2.625, C3 2.638, H24 2.046
C21: C3 2.851, H7 2.060, H10 2.059, C14 2.838
N22: H4 1.936, C14 2.387
O23: S17 2.712

Double bonds: O13=S17, C14=N22, S17=O23
Aromatic bonds: C1:C2, C1:C20, C2:C12, C3:C16, C3:C20, C12:C16

SMILES: CS(=O)(=O)C(=N)Cc1ccccc1

Atoms in the order of the SMILES: C15, S17, O23, O13, C14, N22, C21, C3, C16, C12, C2, C1, C20